# Computed conformers (gas phase, atoms numbered as in the SMILES, hydrogens last, ±0.004 eV)

## Cc1nccc(OC(F)(F)F)c1C(F)(F)F

conformer  shape                                                  energy above the lowest (eV)
1          C5-C6-O7-C8 2°; C6-O7-C8-F9 179°; C6-C12-C13-F14 140°  0.000
2          C5-C6-O7-C8 74°; C6-O7-C8-F9 49°; C6-C12-C13-F14 134°  0.002

## Cc1nccc2c(CC(=O)c3cncc4c3CCC4)ncnc12

conformer  shape                                                    energy above the lowest (eV)
1          C6-C7-C8-C9 67°; C7-C8-C9-O10 -114°; C8-C9-C11-C12 15°   0.000
2          C6-C7-C8-C9 66°; C7-C8-C9-O10 -116°; C8-C9-C11-C12 13°   0.000
3          C6-C7-C8-C9 -64°; C7-C8-C9-O10 118°; C8-C9-C11-C12 -18°  0.000
4          C6-C7-C8-C9 -67°; C7-C8-C9-O10 114°; C8-C9-C11-C12 -18°  0.002
5          C6-C7-C8-C9 -68°; C7-C8-C9-O10 106°; C8-C9-C11-C12 0°    0.011

## Cc1nccc2c1CCC[C@@H](NC(=O)Nc1nc[nH]n1)CN2

conformer  shape                                                                                                                                                   energy above the lowest (eV)
1          C10-C11-N12-C13 -159°; C11-N12-C13-O14 5°; N12-C13-N15-C16 6°; C13-N15-C16-N17 178°; hydrogen bond N12-H···N20 1.95 Å                                   0.000
2          C10-C11-N12-C13 -159°; C11-N12-C13-O14 1°; N12-C13-N15-C16 0°; C13-N15-C16-N17 -180°; hydrogen bond N12-H···N20 1.96 Å                                  0.045
3          C10-C11-N12-C13 79°; C11-N12-C13-O14 8°; N12-C13-N15-C16 3°; C13-N15-C16-N17 179°; hydrogen bond N12-H···N20 1.95 Å; hydrogen bond N22-H···O14 2.07 Å   0.094
4          C10-C11-N12-C13 82°; C11-N12-C13-O14 10°; N12-C13-N15-C16 7°; C13-N15-C16-N17 175°; hydrogen bond N12-H···N20 1.96 Å; hydrogen bond N22-H···O14 2.04 Å  0.095

## Cc1ncccc1C(=O)P(C)C

conformer  shape                                  energy above the lowest (eV)
1          C6-C7-C8-O9 149°; C7-C8-P10-C11 -64°   0.000
2          C6-C7-C8-O9 -40°; C7-C8-P10-C11 -48°   0.070
3          C6-C7-C8-O9 -41°; C7-C8-P10-C11 -116°  0.191